Distorted molecules, calculated forces (kcal/mol/Å, ±0.2) and positions (Å). Atoms in the order of the SMILES, hydrogens last

O/N=C(\F)Cc1ccc(C(F)(F)F)cc1:

Energy above the relaxed shape: 9.4 kcal/mol

| atom | Fx (kcal/mol/Å) | Fy (kcal/mol/Å) | Fz (kcal/mol/Å) | x (Å) | y (Å) | z (Å) |
| --- | --- | --- | --- | --- | --- | --- |
| O1 | -11.8 | -19.1 | 17.5 | 1.235 | 4.390 | 1.029 |
| N2 | -29.7 | 78.6 | 22.5 | 0.908 | 3.133 | 1.666 |
| C3 | 33.5 | -43.7 | -33.1 | 1.446 | 2.156 | 1.155 |
| F4 | -8.7 | -9.6 | 11.5 | 2.273 | 2.274 | 0.093 |
| C5 | 14.9 | -4.5 | -21.0 | 1.219 | 0.766 | 1.688 |
| C6 | 36.7 | 30.4 | 47.2 | 0.439 | -0.088 | 0.656 |
| C7 | -13.8 | 44.9 | 26.5 | -0.885 | 0.207 | 0.447 |
| C8 | -63.3 | -33.3 | -34.8 | -1.575 | -0.510 | -0.456 |
| C9 | 46.3 | 14.5 | 21.6 | -1.017 | -1.610 | -1.119 |
| C10 | -21.4 | -7.4 | -27.6 | -1.777 | -2.401 | -2.088 |
| F11 | -0.6 | -3.9 | 5.1 | -2.964 | -2.782 | -1.601 |
| F12 | 0.2 | 9.7 | 0.2 | -2.059 | -1.710 | -3.206 |
| F13 | 3.9 | -5.3 | 9.4 | -1.141 | -3.489 | -2.519 |
| C14 | -0.2 | -14.2 | -19.0 | 0.336 | -1.897 | -0.880 |
| C15 | 15.8 | -25.4 | -12.4 | 1.070 | -1.111 | 0.009 |
| H16 | 8.9 | -13.1 | -8.3 | 0.710 | 5.012 | 1.567 |
| H17 | -21.4 | 3.8 | -0.2 | 2.236 | 0.334 | 1.867 |
| H18 | 4.4 | -1.7 | -4.6 | 0.664 | 0.860 | 2.626 |
| H19 | 17.0 | -23.5 | -14.6 | -1.390 | 1.053 | 0.993 |
| H20 | 18.9 | 2.0 | 4.1 | -2.652 | -0.325 | -0.642 |
| H21 | -10.0 | 14.2 | 12.6 | 0.827 | -2.721 | -1.435 |
| H22 | -19.6 | 6.5 | -2.8 | 2.136 | -1.347 | 0.194 |

C=C/C=C(\C)O:

Energy above the relaxed shape: 12.1 kcal/mol

| atom | Fx (kcal/mol/Å) | Fy (kcal/mol/Å) | Fz (kcal/mol/Å) | x (Å) | y (Å) | z (Å) |
| --- | --- | --- | --- | --- | --- | --- |
| C1 | -1.8 | -0.8 | -0.7 | 2.297 | 1.063 | 0.658 |
| C2 | 9.4 | 3.5 | -0.2 | 1.267 | 0.481 | 0.030 |
| C3 | 122.9 | 70.1 | 77.0 | -0.008 | 0.208 | 0.663 |
| C4 | -186.5 | -104.4 | -109.4 | -0.984 | -0.325 | 0.123 |
| C5 | 18.1 | 14.5 | 23.7 | -1.178 | -0.857 | -1.326 |
| O6 | 39.1 | 14.4 | -0.9 | -2.237 | -0.598 | 0.747 |
| H7 | -0.2 | -0.1 | 0.0 | 2.225 | 1.366 | 1.694 |
| H8 | -0.2 | -0.2 | -0.2 | 3.231 | 1.249 | 0.149 |
| H9 | -0.4 | -0.1 | 0.4 | 1.387 | 0.197 | -1.007 |
| H10 | 2.9 | 1.5 | 1.3 | -0.101 | 0.503 | 1.704 |
| H11 | 1.3 | 2.2 | 5.2 | -1.398 | -1.924 | -1.328 |
| H12 | 1.4 | 2.1 | 5.3 | -2.005 | -0.351 | -1.824 |
| H13 | -0.1 | -1.8 | -5.3 | -0.268 | -0.683 | -1.889 |
| H14 | -5.8 | -1.0 | 3.7 | -2.143 | -0.282 | 1.650 |